Enthalpies of homolysis, calculated (gas phase, 298.15 K, machine-learned potential, ±0.5 kcal/mol)

CC(=O)CNC(=O)NCS(C)(=O)=O

| bond | radicals formed | enthalpy of homolysis (kcal/mol) |
| --- | --- | --- |
| N-H | CC(=O)CNC(=O)[N]CS(C)(=O)=O + hydrogen atom ([H]) | 106.1 |
| N-H | CC(=O)C[N]C(=O)NCS(C)(=O)=O + hydrogen atom ([H]) | 104.7 |
| C-H | [CH2]S(=O)(=O)CNC(=O)NCC(C)=O + hydrogen atom ([H]) | 104.3 |
| C-N | CC(=O)C[NH] + CS(=O)(=O)CN[C]=O | 98.3 |
| C-N | CC(=O)CN[C]=O + CS(=O)(=O)C[NH] | 97.4 |
| C-H | [CH2]C(=O)CNC(=O)NCS(C)(=O)=O + hydrogen atom ([H]) | 96.6 |
| C-N | CC(=O)CNC([NH])=O + [CH2]S(C)(=O)=O | 96.0 |
| C-H | CC(=O)CNC(=O)N[CH]S(C)(=O)=O + hydrogen atom ([H]) | 93.5 |
| C-N | [CH2]C(C)=O + CS(=O)(=O)CNC([NH])=O | 88.7 |
| C-C | methyl radical ([CH3]) + CS(=O)(=O)CNC(=O)NC[C]=O | 87.5 |
| C-H | CC(=O)[CH]NC(=O)NCS(C)(=O)=O + hydrogen atom ([H]) | 81.7 |
| C-C | acetyl radical (C[C]=O) + [CH2]NC(=O)NCS(C)(=O)=O | 79.6 |
| C-S | CC(=O)CNC(=O)NC[S](=O)=O + methyl radical ([CH3]) | 71.8 |
| C-S | [CH2]NC(=O)NCC(C)=O + C[S](=O)=O | 67.5 |

Oc1cnc(S)nc1

| bond | radicals formed | enthalpy of homolysis (kcal/mol) |
| --- | --- | --- |
| C-O | hydroxyl radical ([OH]) + Sc1nc[c]cn1 | 111.1 |
| C-H | Oc1[c]nc(S)nc1 + hydrogen atom ([H]) | 105.9 |
| S-H | Oc1cnc([S])nc1 + hydrogen atom ([H]) | 88.8 |
| C-S | Oc1cn[c]nc1 + sulfanyl radical ([SH]) | 87.3 |
| O-H | [O]c1cnc(S)nc1 + hydrogen atom ([H]) | 85.7 |

C=CCSSCC(=C)C

| bond | radicals formed | enthalpy of homolysis (kcal/mol) |
| --- | --- | --- |
| C-H | [CH]=C(C)CSSCC=C + hydrogen atom ([H]) | 112.1 |
| C-H | [CH]=CCSSCC(=C)C + hydrogen atom ([H]) | 111.9 |
| C-H | C=[C]CSSCC(=C)C + hydrogen atom ([H]) | 109.4 |
| C-C | C=[C]CSSCC=C + methyl radical ([CH3]) | 101.5 |
| C-C | vinyl radical ([CH]=C) + [CH2]SSCC(=C)C | 96.2 |
| C-C | [CH2]SSCC=C + C=[C]C | 94.6 |
| C-H | [CH2]C(=C)CSSCC=C + hydrogen atom ([H]) | 89.4 |
| C-H | C=CCSS[CH]C(=C)C + hydrogen atom ([H]) | 84.7 |
| C-H | C=C[CH]SSCC(=C)C + hydrogen atom ([H]) | 83.7 |
| S-S | C=CC[S] + C=C(C)C[S] | 68.1 |
| C-S | C=CCS[S] + [CH2]C(=C)C | 48.1 |
| C-S | allyl radical ([CH2]C=C) + C=C(C)CS[S] | 46.1 |